# Interaction energies (calculated, isolated molecules, molecules kept rigid in the shapes that they have in contact, zero with the same shapes far apart, ±0.1 kcal/mol)

## C#CC(C)(O)O and pyrrole (c1cc[nH]c1), H···C

distance (Å): interaction energy (kcal/mol)
2.00: -4.7
2.20: -8.0
2.40: -8.7
2.60: -8.3
2.80: -7.3
3.10: -5.8
3.40: -4.4
3.90: -2.7
4.40: -1.7
5.40: -0.7
6.40: -0.4
8.40: -0.1

## C[C@@H](O)CC#N and pyrrole (c1cc[nH]c1), N···N

2.62: -6.7
2.82: -10.1
3.02: -10.9
3.22: -10.4
3.42: -9.4
3.72: -7.7
4.02: -6.1
4.52: -4.0
5.02: -2.5
6.02: -1.0
7.02: -0.5
9.02: -0.1

## hydrosulfide ([SH-]) and aniline (Nc1ccccc1), S···H

1.85: -12.8
2.05: -16.9
2.25: -17.9
2.45: -17.3
2.65: -16.0
2.95: -13.7
3.25: -11.5
3.75: -8.5
4.25: -6.3
5.25: -3.6
6.25: -2.2
8.25: -1.1

## O=C(O)CO and acetamide (CC(N)=O), H···O

1.21: -4.0
1.41: -17.1
1.61: -19.7
1.81: -18.4
2.01: -15.8
2.31: -11.7
2.61: -8.6
3.11: -5.1
3.61: -3.2
4.61: -1.5
5.61: -0.8
7.61: -0.3

## C[S@@](=O)CO[SiH3] and acetonitrile (CC#N), S···C

3.17: -4.2
3.37: -7.0
3.57: -7.6
3.77: -7.2
3.97: -6.5
4.27: -5.2
4.57: -4.1
5.07: -2.7
5.57: -1.8
6.57: -0.9
7.57: -0.5
9.57: -0.2

## S/C=N/CCl and benzonitrile (N#Cc1ccccc1), N···C

2.70: -3.4
2.90: -5.7
3.10: -6.3
3.30: -6.0
3.50: -5.3
3.80: -4.2
4.10: -3.2
4.60: -2.0
5.10: -1.2
6.10: -0.5
7.10: -0.3
9.10: -0.1